Computed conformers (isolated molecules, atoms numbered as in the SMILES, hydrogens last, ±0.4 kJ/mol)

C[Si](C)(C)[C@H]1OC[C@@H]2CCCC[C@@H]21

{"conformer": "1", "shape": "C1-Si2-C5-O6 180°; C7 on C8 equatorial; C5 on C13 axial", "energy_above_the_lowest_kj_per_mol": 0.0}
{"conformer": "2", "shape": "C1-Si2-C5-O6 -65°; C7 on C8 axial; C5 on C13 equatorial", "energy_above_the_lowest_kj_per_mol": 4.9}
{"conformer": "3", "shape": "C1-Si2-C5-O6 -57°", "energy_above_the_lowest_kj_per_mol": 10.6}
{"conformer": "4", "shape": "C1-Si2-C5-O6 57°", "energy_above_the_lowest_kj_per_mol": 11.7}
{"conformer": "5", "shape": "C1-Si2-C5-O6 -177°", "energy_above_the_lowest_kj_per_mol": 17.6}

C[Si](C)(C)[C@H]1OCC[C@H](/C=N\O)O1

{"conformer": "1", "shape": "C1-Si2-C5-O6 -57°; C8-C9-C10-N11 78°; C10-N11-O12-H30 178°; Si2 on C5 axial; C10 on C9 equatorial", "energy_above_the_lowest_kj_per_mol": 0.0}
{"conformer": "2", "shape": "C1-Si2-C5-O6 50°; C8-C9-C10-N11 79°; C10-N11-O12-H30 177°; Si2 on C5 axial; C10 on C9 equatorial", "energy_above_the_lowest_kj_per_mol": 0.2}
{"conformer": "3", "shape": "C1-Si2-C5-O6 -55°; C8-C9-C10-N11 76°; C10-N11-O12-H30 178°", "energy_above_the_lowest_kj_per_mol": 1.6}
{"conformer": "4", "shape": "C1-Si2-C5-O6 -63°; C8-C9-C10-N11 76°; C10-N11-O12-H30 178°", "energy_above_the_lowest_kj_per_mol": 4.9}

C[Si](C)(C)[C@H]1OCC[C@H](/N=C/c2nnc3ccncc3n2)S1

{"conformer": "1", "shape": "C1-Si2-C5-O6 58°; C8-C9-N10-C11 -136°; N10-C11-C12-N13 -3°; Si2 on C5 equatorial; N10 on C9 axial", "energy_above_the_lowest_kj_per_mol": 0.0}
{"conformer": "2", "shape": "C1-Si2-C5-O6 -176°; C8-C9-N10-C11 128°; N10-C11-C12-N13 -180°; Si2 on C5 equatorial; N10 on C9 axial", "energy_above_the_lowest_kj_per_mol": 0.0}
{"conformer": "3", "shape": "C1-Si2-C5-O6 62°; C8-C9-N10-C11 127°; N10-C11-C12-N13 -1°; Si2 on C5 equatorial; N10 on C9 axial", "energy_above_the_lowest_kj_per_mol": 0.4}
{"conformer": "4", "shape": "C1-Si2-C5-O6 -56°; C8-C9-N10-C11 129°; N10-C11-C12-N13 2°; Si2 on C5 equatorial; N10 on C9 axial", "energy_above_the_lowest_kj_per_mol": 0.5}

C[Si](C)(C)[C@H]1OCC[C@H](/N=C\c2nnc3ccncc3n2)S1

{"conformer": "1", "shape": "C1-Si2-C5-O6 -178°; C8-C9-N10-C11 162°; N10-C11-C12-N13 179°; Si2 on C5 equatorial; N10 on C9 axial", "energy_above_the_lowest_kj_per_mol": 0.0}
{"conformer": "2", "shape": "C1-Si2-C5-O6 58°; C8-C9-N10-C11 167°; N10-C11-C12-N13 171°; Si2 on C5 equatorial; N10 on C9 axial", "energy_above_the_lowest_kj_per_mol": 0.0}
{"conformer": "3", "shape": "C1-Si2-C5-O6 -60°; C8-C9-N10-C11 -180°; N10-C11-C12-N13 -33°; Si2 on C5 equatorial; N10 on C9 axial", "energy_above_the_lowest_kj_per_mol": 0.2}
{"conformer": "4", "shape": "C1-Si2-C5-O6 64°; C8-C9-N10-C11 -173°; N10-C11-C12-N13 130°; Si2 on C5 equatorial; N10 on C9 axial", "energy_above_the_lowest_kj_per_mol": 2.7}
{"conformer": "5", "shape": "C1-Si2-C5-O6 -61°; C8-C9-N10-C11 108°; N10-C11-C12-N13 -33°; Si2 on C5 equatorial; N10 on C9 axial", "energy_above_the_lowest_kj_per_mol": 5.2}

C[Si](C)(C)[C@H]1OCC[C@@H](/N=C/c2nnc3ccncc3n2)S1

{"conformer": "1", "shape": "C1-Si2-C5-O6 -63°; C8-C9-N10-C11 120°; N10-C11-C12-N13 178°; Si2 on C5 equatorial; N10 on C9 equatorial", "energy_above_the_lowest_kj_per_mol": 0.0}
{"conformer": "2", "shape": "C1-Si2-C5-O6 -57°; C8-C9-N10-C11 -127°; N10-C11-C12-N13 -175°; Si2 on C5 equatorial; N10 on C9 equatorial", "energy_above_the_lowest_kj_per_mol": 2.4}
{"conformer": "3", "shape": "C1-Si2-C5-O6 52°; C8-C9-N10-C11 -141°; N10-C11-C12-N13 177°", "energy_above_the_lowest_kj_per_mol": 19.7}
{"conformer": "4", "shape": "C1-Si2-C5-O6 176°; C8-C9-N10-C11 -138°; N10-C11-C12-N13 -176°", "energy_above_the_lowest_kj_per_mol": 19.8}

C[Si](C)(C)[C@H]1OCC[C@@H](/N=C\c2nnc3ccncc3n2)S1

{"conformer": "1", "shape": "C1-Si2-C5-O6 175°; C8-C9-N10-C11 -166°; N10-C11-C12-N13 -166°; Si2 on C5 equatorial; N10 on C9 equatorial", "energy_above_the_lowest_kj_per_mol": 0.0}
{"conformer": "2", "shape": "C1-Si2-C5-O6 180°; C8-C9-N10-C11 -101°; N10-C11-C12-N13 28°; Si2 on C5 equatorial; N10 on C9 equatorial", "energy_above_the_lowest_kj_per_mol": 1.5}
{"conformer": "3", "shape": "C1-Si2-C5-O6 54°; C8-C9-N10-C11 88°; N10-C11-C12-N13 -66°; Si2 on C5 equatorial; N10 on C9 equatorial", "energy_above_the_lowest_kj_per_mol": 7.1}
{"conformer": "4", "shape": "C1-Si2-C5-O6 66°; C8-C9-N10-C11 -177°; N10-C11-C12-N13 -166°", "energy_above_the_lowest_kj_per_mol": 10.5}
{"conformer": "5", "shape": "C1-Si2-C5-O6 71°; C8-C9-N10-C11 167°; N10-C11-C12-N13 42°", "energy_above_the_lowest_kj_per_mol": 10.5}